## Vibrations, computed (gas phase, harmonic)

### C[S@@](=O)[C@@H](F)CB(O)O, C3H8BFO3S

Harmonic vibrations (cm^-1): 38, 63, 120, 182, 199, 208, 268, 287, 310, 367, 402, 424, 503, 559, 628, 694, 733, 807, 832, 882, 960, 978, 1031, 1049, 1070, 1102, 1167, 1170, 1248, 1299, 1339, 1359, 1400, 1456, 1459, 1469, 1472, 3035, 3051, 3064, 3091, 3159, 3170, 3545, 3852
Zero-point energy: 3.440 eV
Entropy at 298.15 K (vibrations below 60 cm^-1 counted as 60): 419.0 J/(mol K)
Rotational constants (GHz): 2.286, 0.899, 0.686

### C[S@@](=O)CC(=O)Cc1ccco1, C8H10O3S

Harmonic vibrations (cm^-1): 20, 33, 52, 83, 121, 160, 203, 245, 310, 318, 340, 367, 436, 474, 588, 611, 650, 667, 697, 749, 776, 812, 833, 881, 885, 900, 924, 955, 967, 996, 1030, 1082, 1106, 1137, 1169, 1190, 1211, 1244, 1267, 1303, 1328, 1344, 1424, 1440, 1444, 1453, 1470, 1548, 1646, 1758, 3047, 3049, 3076, 3120, 3148, 3156, 3164, 3259, 3270, 3294
Zero-point energy: 4.602 eV
Entropy at 298.15 K (vibrations below 60 cm^-1 counted as 60): 461.3 J/(mol K)
Rotational constants (GHz): 1.593, 0.524, 0.447

### C#Cc1ccsc1OC, C7H6OS

Harmonic vibrations (cm^-1): 63, 118, 129, 195, 233, 268, 401, 429, 473, 492, 522, 594, 618, 618, 666, 711, 714, 844, 898, 972, 1068, 1111, 1181, 1208, 1238, 1300, 1399, 1465, 1503, 1510, 1520, 1596, 2168, 3026, 3097, 3170, 3228, 3264, 3465
Zero-point energy: 2.943 eV
Entropy at 298.15 K (vibrations below 60 cm^-1 counted as 60): 389.1 J/(mol K)
Rotational constants (GHz): 1.951, 1.382, 0.813